Bonds broken and formed, computed (gas phase, 298.15 K, bond dissociation enthalpies in kJ/mol, from a machine-learned potential, ±2 kJ/mol)

CC(=O)Nc1c[nH]c(OC(C)=O)n1 + F → CF + CC(=O)Nc1c[nH]c(OC=O)n1; broken C-C in CC(=O)Nc1c[nH]c(OC(C)=O)n1 404, F-H in F 570; formed C-F in CF 461, C-H in CC(=O)Nc1c[nH]c(OC=O)n1 420; ΔH 974 - 881 = 93 kJ/mol